## Conformers, computed (isolated molecules, atoms numbered as in the SMILES, hydrogens last, from a machine-learned potential, ±0.4 kJ/mol)

### CC(=O)CC/C(=N/O)c1ccco1

conformer: shape | energy above the lowest (kJ/mol)
1: C1-C2-C4-C5 152°; C2-C4-C5-C6 -69°; C4-C5-C6-N7 0°; C6-N7-O8-H21 -179°; C5-C6-C9-C10 -180° | 0.0
2: C1-C2-C4-C5 -177°; C2-C4-C5-C6 -179°; C4-C5-C6-N7 -104°; C6-N7-O8-H21 179°; C5-C6-C9-C10 -178° | 1.9
3: C1-C2-C4-C5 -54°; C2-C4-C5-C6 -59°; C4-C5-C6-N7 106°; C6-N7-O8-H21 -179°; C5-C6-C9-C10 173° | 5.4
4: C1-C2-C4-C5 53°; C2-C4-C5-C6 61°; C4-C5-C6-N7 -106°; C6-N7-O8-H21 179°; C5-C6-C9-C10 -176° | 5.4
5: C1-C2-C4-C5 155°; C2-C4-C5-C6 -75°; C4-C5-C6-N7 111°; C6-N7-O8-H21 -180°; C5-C6-C9-C10 174° | 8.6

### CC(=O)CC/C(=N\O)c1ccco1

1: C1-C2-C4-C5 180°; C2-C4-C5-C6 -180°; C4-C5-C6-N7 85°; C6-N7-O8-H21 178°; C5-C6-C9-C10 -177° | 0.0
2: C1-C2-C4-C5 175°; C2-C4-C5-C6 179°; C4-C5-C6-N7 83°; C6-N7-O8-H21 177°; C5-C6-C9-C10 176° | 0.0
3: C1-C2-C4-C5 -158°; C2-C4-C5-C6 83°; C4-C5-C6-N7 75°; C6-N7-O8-H21 177°; C5-C6-C9-C10 8° | 0.3
4: C1-C2-C4-C5 174°; C2-C4-C5-C6 178°; C4-C5-C6-N7 79°; C6-N7-O8-H21 178°; C5-C6-C9-C10 -1° | 0.7

### C=C(CO/C=C/c1ccc(N)cc1)C(N)=O

1: C1-C2-C3-O4 -119°; C2-C3-O4-C5 178°; C3-O4-C5-C6 1°; C5-C6-C7-C8 25°; C9-C10-N11-H25 156° | 0.0
2: C1-C2-C3-O4 123°; C2-C3-O4-C5 -68°; C3-O4-C5-C6 -170°; C5-C6-C7-C8 -160°; C9-C10-N11-H25 26° | 2.4
3: C1-C2-C3-O4 123°; C2-C3-O4-C5 -67°; C3-O4-C5-C6 -162°; C5-C6-C7-C8 -157°; C9-C10-N11-H25 27° | 2.5
4: C1-C2-C3-O4 -2°; C2-C3-O4-C5 178°; C3-O4-C5-C6 1°; C5-C6-C7-C8 -157°; C9-C10-N11-H25 -156° | 3.7
5: C1-C2-C3-O4 7°; C2-C3-O4-C5 80°; C3-O4-C5-C6 -4°; C5-C6-C7-C8 -160°; C9-C10-N11-H25 27° | 6.0

### C=C(CO/C=C\c1ccc(N)cc1)C(N)=O

1: C1-C2-C3-O4 -123°; C2-C3-O4-C5 65°; C3-O4-C5-C6 -156°; C5-C6-C7-C8 -20°; C9-C10-N11-H25 -158° | 0.0
2: C1-C2-C3-O4 -124°; C2-C3-O4-C5 66°; C3-O4-C5-C6 -162°; C5-C6-C7-C8 165°; C9-C10-N11-H25 -27° | 0.3
3: C1-C2-C3-O4 120°; C2-C3-O4-C5 178°; C3-O4-C5-C6 -157°; C5-C6-C7-C8 -19°; C9-C10-N11-H25 -156° | 2.6
4: C1-C2-C3-O4 -120°; C2-C3-O4-C5 -176°; C3-O4-C5-C6 160°; C5-C6-C7-C8 18°; C9-C10-N11-H25 -156° | 2.9
5: C1-C2-C3-O4 -116°; C2-C3-O4-C5 71°; C3-O4-C5-C6 -121°; C5-C6-C7-C8 151°; C9-C10-N11-H25 27° | 6.6

### CC(=O)[C@H]1CCC[C@H]1C(C)=O

1: C1-C2-C4-C5 88°; C7-C8-C9-C10 -18° | 0.0
2: C1-C2-C4-C5 104°; C7-C8-C9-C10 -32° | 0.3
3: C1-C2-C4-C5 75°; C7-C8-C9-C10 174° | 7.9
4: C1-C2-C4-C5 170°; C7-C8-C9-C10 55° | 8.2
5: C1-C2-C4-C5 -38°; C7-C8-C9-C10 -158° | 10.1

### C#CC/C=C/S[C@@H](Br)C=C

1: C2-C3-C4-C5 -5°; C4-C5-S6-C7 -140°; C5-S6-C7-Br8 -66°; S6-C7-C9-C10 120° | 0.0
2: C2-C3-C4-C5 -2°; C4-C5-S6-C7 -141°; C5-S6-C7-Br8 64°; S6-C7-C9-C10 120° | 0.4
3: C2-C3-C4-C5 -4°; C4-C5-S6-C7 -137°; C5-S6-C7-Br8 174°; S6-C7-C9-C10 118° | 1.0
4: C2-C3-C4-C5 -1°; C4-C5-S6-C7 175°; C5-S6-C7-Br8 -62°; S6-C7-C9-C10 5° | 3.7
5: C2-C3-C4-C5 120°; C4-C5-S6-C7 -136°; C5-S6-C7-Br8 175°; S6-C7-C9-C10 119° | 5.3